Conformers, calculated (isolated molecules, atoms numbered as in the SMILES, hydrogens last, machine-learned potential, ±0.1 kcal/mol)

C=C(Cl)CO/C=C\CCO:

| conformer | shape | ΔE (kcal/mol) |
| --- | --- | --- |
| 1 | C1-C2-C4-O5 2°; C2-C4-O5-C6 78°; C4-O5-C6-C7 -177°; C6-C7-C8-C9 86°; C7-C8-C9-O10 -60° | 0.00 |
| 2 | C1-C2-C4-O5 1°; C2-C4-O5-C6 79°; C4-O5-C6-C7 -170°; C6-C7-C8-C9 -4°; C7-C8-C9-O10 68° | 0.71 |
| 3 | C1-C2-C4-O5 1°; C2-C4-O5-C6 80°; C4-O5-C6-C7 -162°; C6-C7-C8-C9 119°; C7-C8-C9-O10 -65° | 0.75 |
| 4 | C1-C2-C4-O5 2°; C2-C4-O5-C6 81°; C4-O5-C6-C7 -173°; C6-C7-C8-C9 103°; C7-C8-C9-O10 176° | 1.46 |
| 5 | C1-C2-C4-O5 122°; C2-C4-O5-C6 -69°; C4-O5-C6-C7 155°; C6-C7-C8-C9 -5°; C7-C8-C9-O10 71° | 1.49 |

OCSCc1ccc(F)cc1:

| conformer | shape | ΔE (kcal/mol) |
| --- | --- | --- |
| 1 | H12-O1-C2-S3 54°; O1-C2-S3-C4 62°; C2-S3-C4-C5 61°; S3-C4-C5-C6 76° | 0.00 |
| 2 | H12-O1-C2-S3 56°; O1-C2-S3-C4 66°; C2-S3-C4-C5 -178°; S3-C4-C5-C6 90° | 1.70 |
| 3 | H12-O1-C2-S3 47°; O1-C2-S3-C4 63°; C2-S3-C4-C5 -88°; S3-C4-C5-C6 104° | 2.17 |
| 4 | H12-O1-C2-S3 -87°; O1-C2-S3-C4 61°; C2-S3-C4-C5 49°; S3-C4-C5-C6 60° | 2.40 |
| 5 | H12-O1-C2-S3 170°; O1-C2-S3-C4 -64°; C2-S3-C4-C5 -58°; S3-C4-C5-C6 -72° | 2.77 |

COCCC(=O)OC(C)=O:

| conformer | shape | ΔE (kcal/mol) |
| --- | --- | --- |
| 1 | C1-O2-C3-C4 178°; O2-C3-C4-C5 -54°; C3-C4-C5-O6 131°; C4-C5-O7-C8 162°; C5-O7-C8-C9 -37° | 0.00 |
| 2 | C1-O2-C3-C4 -175°; O2-C3-C4-C5 65°; C3-C4-C5-O6 44°; C4-C5-O7-C8 170°; C5-O7-C8-C9 -41° | 0.29 |
| 3 | C1-O2-C3-C4 -177°; O2-C3-C4-C5 61°; C3-C4-C5-O6 55°; C4-C5-O7-C8 166°; C5-O7-C8-C9 -42° | 0.30 |
| 4 | C1-O2-C3-C4 -180°; O2-C3-C4-C5 179°; C3-C4-C5-O6 -2°; C4-C5-O7-C8 -172°; C5-O7-C8-C9 38° | 0.98 |
| 5 | C1-O2-C3-C4 179°; O2-C3-C4-C5 -57°; C3-C4-C5-O6 133°; C4-C5-O7-C8 -52°; C5-O7-C8-C9 176° | 1.01 |